# Computed geometry (isolated molecules, Å, at the energy minimum)

24
C7H13NO3
H -0.821 -2.498 2.410
H -1.779 1.467 -4.656
H 2.102 -1.973 0.182
H 3.013 -1.182 1.483
O -0.635 1.182 -1.015
O 0.155 -0.146 0.493
H -0.331 3.214 -1.216
H 1.353 0.343 2.114
H 2.688 -2.916 1.565
C -1.460 1.392 -3.627
H -1.887 3.399 -3.199
O -0.333 1.978 1.078
H -0.289 -0.223 2.517
C 0.579 -0.385 1.883
H -0.251 -2.795 0.756
C 2.278 -1.954 1.263
C 0.056 -2.721 1.805
C -1.115 2.476 -1.390
C -1.518 2.451 -2.824
H -1.095 0.440 -3.274
H 0.455 -3.684 2.119
N 1.065 -1.697 2.021
H -1.957 2.745 -0.752
C -0.275 1.087 0.267
SMILES: C=CCOC(=O)OCN(C)C

17
C6H9NO
H -1.477 2.898 -0.310
H -0.646 1.339 1.385
H 0.928 -0.446 1.781
N -1.737 1.436 -1.862
C 2.431 -2.530 1.283
C -1.725 1.839 -0.462
H -2.470 1.925 -2.357
C -0.094 -0.042 -0.089
H -0.864 1.691 -2.305
H 2.457 -2.102 2.303
H -2.732 1.705 -0.062
H 1.471 -2.236 -0.656
O 3.114 -3.491 0.998
C 1.532 -1.851 0.353
C 0.818 -0.784 0.754
H -0.228 -0.374 -1.110
C -0.777 1.022 0.356
SMILES: NC/C=C/C=C/C=O

17
C6H9NO
C 0.189 -0.074 0.206
H -1.329 2.989 -1.504
C 0.776 -1.236 0.845
H 1.714 1.230 0.805
H -1.552 -2.124 -0.290
N -0.920 2.117 -1.199
C 0.282 -2.491 0.863
H 1.716 -1.060 1.358
C -0.970 -2.903 0.227
H -0.650 1.613 -2.034
O -1.377 -4.047 0.255
H -0.750 -0.165 -0.321
H 1.073 2.861 -0.905
H 0.818 -3.280 1.374
C 0.248 2.375 -0.369
C 0.778 1.128 0.265
H -0.046 3.067 0.424
SMILES: NC/C=C/C=C\C=O

17
C6H9NO
C 0.305 -1.183 -1.070
C -1.977 1.735 2.176
H -0.180 1.105 0.396
C 1.372 -0.235 -1.514
H 0.354 -2.162 -1.531
C -0.862 0.280 0.571
C -1.849 0.462 1.467
H -1.225 2.498 1.903
C -0.660 -0.952 -0.163
H 3.410 -0.290 -1.717
H 1.275 0.731 -1.012
H 2.874 -0.980 -0.345
O -2.829 1.972 3.005
N 2.677 -0.869 -1.331
H -2.571 -0.312 1.695
H 1.246 -0.051 -2.583
H -1.359 -1.751 0.054
SMILES: NC/C=C\C=C\C=O

23
C7H10FN3OS
O -0.456 -1.531 -1.416
H -0.592 -2.868 0.145
H 0.077 -3.728 -2.718
H 1.263 -0.388 3.228
F -0.709 5.232 -0.106
C -0.383 3.960 -0.055
H 1.005 -2.738 -0.612
H -0.155 -4.827 -1.353
C -0.068 -2.760 -0.807
C -0.196 1.885 -0.399
H -0.985 0.683 -2.032
N -0.837 3.039 -0.834
H 0.976 4.076 1.562
C 0.646 2.164 0.657
C -0.469 0.636 -1.078
N 0.500 3.530 0.866
H -0.021 0.838 3.169
C -0.438 -3.861 -1.769
C 0.636 0.212 2.572
H 0.070 -0.432 1.906
N -0.119 -0.485 -0.566
S 1.768 1.227 1.593
H -1.510 -3.864 -1.954
SMILES: CCO/N=C/c1nc(F)[nH]c1SC